Heats of reaction, calculated (isolated molecules, 298.15 K, from a machine-learned potential, ±0.8 kcal/mol):

| reaction | type | heat of reaction (kcal/mol) | ΔG (kcal/mol) | log10 K |
| --- | --- | --- | --- | --- |
| CC(=O)NCOc1cccc([N+](=O)[O-])c1 + 3 [H][H] → CC(=O)NCOc1cccc(N)c1 + 2 O | reduction of the nitro group with hydrogen | -109.9 | -106.8 | 78.3 |
| OCC(O)CCF → OCC=CCF + O | loss of water | 14.1 | 1.4 | -1.0 |
| O=C(O)CNC(=O)NCCc1ccccc1 + O → NCCc1ccccc1 + O=C(O)CNC(=O)O | hydrolysis of the C(=O)-N bond | 5.9 | 3.3 | -2.4 |